Geometry (calculated, isolated molecules, Å, at the energy minimum)

**CC(C)[P@@H]Cc1ccccc1, C10H15P**

26
CC(C)[P@@H]Cc1ccccc1 C10H15P
H -0.839 -0.810 -0.298
C 2.102 0.694 -0.757
C -2.444 -0.228 1.007
C -1.756 -0.220 -0.354
H -0.258 2.054 1.274
H -2.944 -1.833 -1.162
C 3.160 -1.188 0.317
H -2.728 -1.245 1.282
H -0.574 1.195 -1.983
H -1.799 0.161 1.795
C 3.074 -0.299 -0.751
C 2.272 -1.068 1.379
H 0.619 0.021 2.205
C 0.134 1.874 0.272
H 2.040 1.379 -1.593
H 3.765 -0.379 -1.579
H -3.588 -0.230 -1.515
C -2.669 -0.811 -1.424
C 1.202 0.822 0.303
H 2.334 -1.749 2.216
H 3.914 -1.961 0.322
H -3.350 0.380 0.983
H 0.539 2.824 -0.080
H -2.185 -0.831 -2.400
C 1.303 -0.069 1.370
P -1.325 1.518 -0.828

Rotational constants (GHz): 1.604, 0.579, 0.538

**CCC[P@@H]CN, C4H12NP**

18
CCC[P@@H]CN C4H12NP
H 1.061 2.036 2.336
H -0.418 -1.607 -2.592
H -0.141 -0.614 1.255
C 0.233 2.101 1.629
H 1.726 -0.469 -1.526
C 0.512 1.260 0.390
C -0.589 -1.275 -1.562
H 1.575 -0.309 1.416
P 1.033 -1.363 -0.675
H -2.459 -2.065 -1.261
H -0.666 1.754 2.138
H -0.962 -0.253 -1.604
C 0.729 -0.209 0.732
H -1.251 -3.053 -0.797
H -0.321 1.360 -0.309
H 0.092 3.151 1.373
H 1.396 1.641 -0.125
N -1.552 -2.087 -0.816

Rotational constants (GHz): 4.540, 1.405, 1.220

**CCC[P@@H][SiH3], C3H11PSi**

16
CCC[P@@H][SiH3] C3H11PSi
Si 1.727 -1.449 2.020
H 0.814 -2.590 1.794
P 1.733 -0.007 0.307
C -0.451 0.924 -1.194
C -1.954 1.097 -1.366
H 0.037 1.900 -1.161
H 1.967 -1.011 -0.663
H -0.588 -0.833 0.056
H 1.278 -0.726 3.227
H -0.492 0.681 0.946
H 3.095 -1.956 2.242
H -2.450 0.129 -1.437
C -0.108 0.147 0.073
H -2.189 1.662 -2.267
H -2.382 1.628 -0.515
H -0.038 0.402 -2.060

Rotational constants (GHz): 7.968, 1.153, 1.048

**CCC[P@@H]c1ccc(C#N)cc1, C10H12NP**

24
CCC[P@@H]c1ccc(C#N)cc1 C10H12NP
H -1.672 0.823 1.651
C 0.342 -2.161 -2.137
C 1.482 -1.225 -0.235
C -0.772 3.289 0.808
C -0.864 -2.125 -1.432
C -0.643 1.042 1.951
H 0.096 1.499 -0.014
C -0.883 -1.650 -0.131
H -0.856 3.807 1.764
H 1.510 -0.118 2.286
H -1.817 -1.647 0.417
H -0.291 3.964 0.102
H 1.030 2.207 1.286
H -1.769 -2.478 -1.904
N 0.393 -3.058 -4.568
C 0.370 -2.658 -3.481
H 2.447 -1.745 -2.084
H -0.710 1.507 2.938
H 2.395 -0.867 0.221
H -1.782 3.092 0.447
C 0.011 1.992 0.956
C 0.284 -1.182 0.484
P 0.182 -0.593 2.209
C 1.518 -1.715 -1.533

Rotational constants (GHz): 1.535, 0.397, 0.361